Electron affinities of radicals, calculated (gas phase, 298.15 K, ±0.4 kcal/mol):

radical: anion | electron affinity (kcal/mol)
CC(C[NH])C1CO1: CC(C[NH-])C1CO1 | 21.7